Conformers, calculated (isolated molecules, atoms numbered as in the SMILES, hydrogens last, ±0.1 kcal/mol)

C=CCC(=C=O)CC#CC:

{"conformer": "1", "shape": "C1-C2-C3-C4 110°; C2-C3-C4-C5 118°; C3-C4-C7-C8 -59°", "delta_e_kcal_per_mol": 0.00}
{"conformer": "2", "shape": "C1-C2-C3-C4 116°; C2-C3-C4-C5 115°; C3-C4-C7-C8 178°", "delta_e_kcal_per_mol": 0.14}
{"conformer": "3", "shape": "C1-C2-C3-C4 116°; C2-C3-C4-C5 115°; C3-C4-C7-C8 179°", "delta_e_kcal_per_mol": 0.15}
{"conformer": "4", "shape": "C1-C2-C3-C4 14°; C2-C3-C4-C5 -109°; C3-C4-C7-C8 61°", "delta_e_kcal_per_mol": 0.60}
{"conformer": "5", "shape": "C1-C2-C3-C4 121°; C2-C3-C4-C5 121°; C3-C4-C7-C8 82°", "delta_e_kcal_per_mol": 1.72}

C=CCC(=C=O)CC(=C)C:

{"conformer": "1", "shape": "C1-C2-C3-C4 115°; C2-C3-C4-C5 116°; C3-C4-C7-C8 -63°; C4-C7-C8-C9 115°", "delta_e_kcal_per_mol": 0.00}
{"conformer": "2", "shape": "C1-C2-C3-C4 -14°; C2-C3-C4-C5 107°; C3-C4-C7-C8 -63°; C4-C7-C8-C9 110°", "delta_e_kcal_per_mol": 0.58}
{"conformer": "3", "shape": "C1-C2-C3-C4 113°; C2-C3-C4-C5 116°; C3-C4-C7-C8 -72°; C4-C7-C8-C9 -15°", "delta_e_kcal_per_mol": 0.77}
{"conformer": "4", "shape": "C1-C2-C3-C4 121°; C2-C3-C4-C5 -116°; C3-C4-C7-C8 57°; C4-C7-C8-C9 -117°", "delta_e_kcal_per_mol": 1.29}
{"conformer": "5", "shape": "C1-C2-C3-C4 -122°; C2-C3-C4-C5 112°; C3-C4-C7-C8 -59°; C4-C7-C8-C9 115°", "delta_e_kcal_per_mol": 1.30}

C=CCC(=C=O)CC(C)(C)C:

{"conformer": "1", "shape": "C1-C2-C3-C4 114°; C2-C3-C4-C5 112°; C3-C4-C7-C8 -96°; C4-C7-C8-C9 -66°", "delta_e_kcal_per_mol": 0.00}
{"conformer": "2", "shape": "C1-C2-C3-C4 116°; C2-C3-C4-C5 122°; C3-C4-C7-C8 121°; C4-C7-C8-C9 -59°", "delta_e_kcal_per_mol": 1.16}
{"conformer": "3", "shape": "C1-C2-C3-C4 125°; C2-C3-C4-C5 -101°; C3-C4-C7-C8 97°; C4-C7-C8-C9 -55°", "delta_e_kcal_per_mol": 1.26}

C=CCC(=C=O)CC(F)(F)F:

{"conformer": "1", "shape": "C1-C2-C3-C4 -112°; C2-C3-C4-C5 -117°; C3-C4-C7-C8 83°; C4-C7-C8-F9 -177°", "delta_e_kcal_per_mol": 0.00}
{"conformer": "2", "shape": "C1-C2-C3-C4 -13°; C2-C3-C4-C5 109°; C3-C4-C7-C8 -86°; C4-C7-C8-F9 177°", "delta_e_kcal_per_mol": 0.60}
{"conformer": "3", "shape": "C1-C2-C3-C4 121°; C2-C3-C4-C5 -109°; C3-C4-C7-C8 83°; C4-C7-C8-F9 62°", "delta_e_kcal_per_mol": 1.70}
{"conformer": "4", "shape": "C1-C2-C3-C4 117°; C2-C3-C4-C5 -60°; C3-C4-C7-C8 -77°; C4-C7-C8-F9 57°", "delta_e_kcal_per_mol": 1.80}
{"conformer": "5", "shape": "C1-C2-C3-C4 114°; C2-C3-C4-C5 116°; C3-C4-C7-C8 178°; C4-C7-C8-F9 -60°", "delta_e_kcal_per_mol": 2.01}

C=CCC(=C=O)COC:

{"conformer": "1", "shape": "C1-C2-C3-C4 111°; C2-C3-C4-C5 114°; C3-C4-C7-O8 -66°; C4-C7-O8-C9 -71°", "delta_e_kcal_per_mol": 0.00}
{"conformer": "2", "shape": "C1-C2-C3-C4 -120°; C2-C3-C4-C5 99°; C3-C4-C7-O8 65°; C4-C7-O8-C9 69°", "delta_e_kcal_per_mol": 0.72}
{"conformer": "3", "shape": "C1-C2-C3-C4 112°; C2-C3-C4-C5 117°; C3-C4-C7-O8 -66°; C4-C7-O8-C9 174°", "delta_e_kcal_per_mol": 0.77}
{"conformer": "4", "shape": "C1-C2-C3-C4 121°; C2-C3-C4-C5 -111°; C3-C4-C7-O8 61°; C4-C7-O8-C9 70°", "delta_e_kcal_per_mol": 1.16}
{"conformer": "5", "shape": "C1-C2-C3-C4 -13°; C2-C3-C4-C5 108°; C3-C4-C7-O8 -69°; C4-C7-O8-C9 175°", "delta_e_kcal_per_mol": 1.36}

C=CCC(=C=O)Cc1ccco1:

{"conformer": "1", "shape": "C1-C2-C3-C4 113°; C2-C3-C4-C5 119°; C3-C4-C7-C8 -61°; C4-C7-C8-C9 110°", "delta_e_kcal_per_mol": 0.00}
{"conformer": "2", "shape": "C1-C2-C3-C4 -14°; C2-C3-C4-C5 110°; C3-C4-C7-C8 -64°; C4-C7-C8-C9 108°", "delta_e_kcal_per_mol": 0.62}
{"conformer": "3", "shape": "C1-C2-C3-C4 -109°; C2-C3-C4-C5 -116°; C3-C4-C7-C8 71°; C4-C7-C8-C9 106°", "delta_e_kcal_per_mol": 0.70}
{"conformer": "4", "shape": "C1-C2-C3-C4 -123°; C2-C3-C4-C5 90°; C3-C4-C7-C8 57°; C4-C7-C8-C9 -108°", "delta_e_kcal_per_mol": 1.33}
{"conformer": "5", "shape": "C1-C2-C3-C4 120°; C2-C3-C4-C5 122°; C3-C4-C7-C8 93°; C4-C7-C8-C9 -111°", "delta_e_kcal_per_mol": 1.63}